**Bond dissociation enthalpies, calculated (gas phase, 298.15 K, ±0.5 kcal/mol)**

**CC(C)(C)c1cc(N)on1**

| bond | radicals formed | bond dissociation enthalpy (kcal/mol) |
| --- | --- | --- |
| C-H | CC(C)(C)c1[c]c(N)on1 + [H] | 121.1 |
| C-N | CC(C)(C)c1c[c]on1 + [NH2] | 111.1 |
| C-C | C[C](C)C + Nc1c[c]no1 | 104.4 |
| C-H | [CH2]C(C)(C)c1cc(N)on1 + [H] | 101.8 |
| N-H | CC(C)(C)c1cc([NH])on1 + [H] | 85.9 |
| C-C | [CH3] + C[C](C)c1cc(N)on1 | 77.3 |

**CC(C)(C)c1cc(O)no1**

| bond | radicals formed | bond dissociation enthalpy (kcal/mol) |
| --- | --- | --- |
| C-H | CC(C)(C)c1[c]c(O)no1 + [H] | 122.0 |
| C-O | CC(C)(C)c1c[c]no1 + [OH] | 117.0 |
| C-C | C[C](C)C + Oc1c[c]on1 | 109.3 |
| C-H | [CH2]C(C)(C)c1cc(O)no1 + [H] | 103.0 |
| O-H | CC(C)(C)c1cc([O])no1 + [H] | 92.1 |
| C-C | [CH3] + C[C](C)c1cc(O)no1 | 75.2 |

**CC(C)(C)c1cc(S(C)(=O)=O)no1**

| bond | radicals formed | bond dissociation enthalpy (kcal/mol) |
| --- | --- | --- |
| C-H | CC(C)(C)c1[c]c(S(C)(=O)=O)no1 + [H] | 123.0 |
| C-C | C[C](C)C + CS(=O)(=O)c1c[c]on1 | 111.3 |
| C-H | [CH2]S(=O)(=O)c1cc(C(C)(C)C)on1 + [H] | 105.1 |
| C-H | [CH2]C(C)(C)c1cc(S(C)(=O)=O)no1 + [H] | 103.2 |
| C-S | CC(C)(C)c1c[c]no1 + C[S](=O)=O | 82.1 |
| C-C | [CH3] + C[C](C)c1cc(S(C)(=O)=O)no1 | 75.5 |
| C-S | CC(C)(C)c1cc([S](=O)=O)no1 + [CH3] | 74.6 |

**CC(C)(C)c1cc(S(C)(=O)=O)on1**

| bond | radicals formed | bond dissociation enthalpy (kcal/mol) |
| --- | --- | --- |
| C-H | CC(C)(C)c1[c]c(S(C)(=O)=O)on1 + [H] | 122.2 |
| C-C | C[C](C)C + CS(=O)(=O)c1c[c]no1 | 107.7 |
| C-H | [CH2]S(=O)(=O)c1cc(C(C)(C)C)no1 + [H] | 104.7 |
| C-H | [CH2]C(C)(C)c1cc(S(C)(=O)=O)on1 + [H] | 103.1 |
| C-S | CC(C)(C)c1c[c]on1 + C[S](=O)=O | 82.4 |
| C-C | [CH3] + C[C](C)c1cc(S(C)(=O)=O)on1 | 77.9 |
| C-S | CC(C)(C)c1cc([S](=O)=O)on1 + [CH3] | 74.1 |

**CC(C)c1cc(C(=O)O)no1**

| bond | radicals formed | bond dissociation enthalpy (kcal/mol) |
| --- | --- | --- |
| C-H | CC(C)c1[c]c(C(=O)O)no1 + [H] | 122.8 |
| C-C | C[CH]C + O=C(O)c1c[c]on1 | 111.9 |
| O-H | CC(C)c1cc(C([O])=O)no1 + [H] | 111.2 |
| C-O | CC(C)c1cc([C]=O)no1 + [OH] | 109.6 |
| C-C | CC(C)c1c[c]no1 + O=[C]O | 107.3 |
| C-H | [CH2]C(C)c1cc(C(=O)O)no1 + [H] | 103.0 |
| C-H | C[C](C)c1cc(C(=O)O)no1 + [H] | 85.0 |
| C-C | [CH3] + C[CH]c1cc(C(=O)O)no1 | 76.5 |

**CC(C)c1cc(C(F)(F)F)no1**

| bond | radicals formed | bond dissociation enthalpy (kcal/mol) |
| --- | --- | --- |
| C-H | CC(C)c1[c]c(C(F)(F)F)no1 + [H] | 122.7 |
| C-F | CC(C)c1cc([C](F)F)no1 + [F] | 119.8 |
| C-C | C[CH]C + FC(F)(F)c1c[c]on1 | 111.8 |
| C-C | CC(C)c1c[c]no1 + F[C](F)F | 110.3 |
| C-H | [CH2]C(C)c1cc(C(F)(F)F)no1 + [H] | 101.9 |
| C-H | C[C](C)c1cc(C(F)(F)F)no1 + [H] | 84.2 |
| C-C | [CH3] + C[CH]c1cc(C(F)(F)F)no1 | 76.3 |

**CC(C)c1cc(C(F)(F)F)on1**

| bond | radicals formed | bond dissociation enthalpy (kcal/mol) |
| --- | --- | --- |
| C-H | CC(C)c1[c]c(C(F)(F)F)on1 + [H] | 121.9 |
| C-F | CC(C)c1cc([C](F)F)on1 + [F] | 118.4 |
| C-C | CC(C)c1c[c]on1 + F[C](F)F | 111.5 |
| C-C | C[CH]C + FC(F)(F)c1c[c]no1 | 109.1 |
| C-H | [CH2]C(C)c1cc(C(F)(F)F)on1 + [H] | 102.3 |
| C-H | C[C](C)c1cc(C(F)(F)F)on1 + [H] | 87.8 |
| C-C | [CH3] + C[CH]c1cc(C(F)(F)F)on1 | 79.6 |

**CC(C)c1cc(C(N)=O)on1**

| bond | radicals formed | bond dissociation enthalpy (kcal/mol) |
| --- | --- | --- |
| C-H | CC(C)c1[c]c(C(N)=O)on1 + [H] | 122.1 |
| N-H | CC(C)c1cc(C([NH])=O)on1 + [H] | 115.2 |
| C-C | C[CH]C + NC(=O)c1c[c]no1 | 108.5 |
| C-C | CC(C)c1c[c]on1 + N[C]=O | 107.0 |
| C-N | CC(C)c1cc([C]=O)on1 + [NH2] | 103.0 |
| C-H | [CH2]C(C)c1cc(C(N)=O)on1 + [H] | 102.2 |
| C-H | C[C](C)c1cc(C(N)=O)on1 + [H] | 87.9 |
| C-C | [CH3] + C[CH]c1cc(C(N)=O)on1 | 80.1 |